Cu16 clusters (±0.05 eV), computed

isomer  shape    neighbours per atom  mean bond (Å)  relative energy (eV)
A       compact  6.4                  2.48           0.0
B       compact  6.2                  2.48           0.1
C       compact  6.2                  2.48           0.1
D       compact  6.2                  2.48           0.2

Isomer A (Å):
Cu (-1.42, -2.14, -0.89); Cu (0.35, 0.39, 1.82); Cu (2.54, -1.31, -1.24); Cu (0.84, -3.00, -0.55); Cu (0.72, -1.40, 3.37); Cu (0.29, -1.70, -2.63); Cu (-0.51, -2.00, 1.38); Cu (-1.46, 0.16, -1.89); Cu (-0.27, 1.66, -0.12); Cu (-1.67, 1.81, 1.83); Cu (-1.95, -0.19, 0.53); Cu (-2.62, 1.86, -0.51); Cu (2.11, 0.75, 0.11); Cu (1.89, -1.53, 1.18); Cu (-1.59, -0.43, 2.95); Cu (0.38, -0.64, -0.55)

Isomer B (Å):
16
Cu16
Cu     -0.852      0.577     -0.067
Cu      2.066      1.929      2.433
Cu      1.291      0.291     -1.187
Cu      0.931      2.184      0.338
Cu     -2.243     -1.350     -0.124
Cu     -0.341      1.367      2.355
Cu      0.393      3.728      2.075
Cu     -2.628      0.679      1.510
Cu      1.437     -1.779     -2.363
Cu     -0.746     -0.764     -2.110
Cu     -0.855     -0.957      1.837
Cu      2.700     -1.410     -0.257
Cu      0.254     -1.771     -0.174
Cu      1.337     -0.147      1.346
Cu      3.144      1.017      0.327
Cu     -1.423      2.805      0.768

Isomer C (Å):
atom,x,y,z
Cu,0.041,1.946,1.858
Cu,-0.207,-0.480,2.095
Cu,0.032,-1.000,-2.033
Cu,0.621,4.192,1.138
Cu,1.914,-1.612,2.465
Cu,3.320,-1.356,0.364
Cu,2.016,0.425,1.256
Cu,1.513,0.644,3.543
Cu,-2.131,1.280,1.243
Cu,1.473,2.356,-0.173
Cu,2.216,2.670,2.256
Cu,0.898,-1.648,0.232
Cu,0.196,1.532,-2.149
Cu,1.948,0.112,-1.111
Cu,-0.900,2.820,-0.259
Cu,-0.339,0.434,-0.131


Li12 clusters (from a machine-learned potential, ±0.05 eV)

| isomer | shape | relative energy (eV) |
| --- | --- | --- |
| A | compact | 0.0 |
| B | compact | 0.1 |
| C | compact | 0.1 |

Isomer A (Å):
Li (-0.85, -0.31, 0.84); Li (0.08, -2.71, 1.48); Li (-1.56, -1.20, 3.50); Li (-0.47, 0.70, -1.90); Li (2.22, 1.79, -2.34); Li (-1.72, 1.62, 2.45); Li (1.21, -1.07, -3.54); Li (1.62, -0.59, -0.60); Li (0.74, 2.11, 0.36); Li (-0.79, -2.17, -1.44); Li (1.05, 0.04, 2.66); Li (-2.98, -1.89, 0.94)

Isomer B (Å):
Li (-2.17, -2.02, 0.64); Li (-2.70, 2.94, -0.78); Li (2.88, -0.59, 0.22); Li (-2.12, 0.16, -1.25); Li (-4.55, 0.19, 0.32); Li (1.17, -3.12, 1.36); Li (0.46, -1.82, -1.50); Li (-0.61, -1.32, 3.20); Li (0.23, -0.70, 0.75); Li (0.32, 1.62, -0.69); Li (1.33, 1.12, 2.26); Li (-1.90, 1.01, 1.30)

Isomer C (Å):
Li (1.59, 0.28, -0.72); Li (1.21, -2.06, -2.12); Li (2.02, -4.63, -0.17); Li (-0.85, -3.88, -0.60); Li (0.97, -2.40, 0.81); Li (3.32, -0.01, -2.91); Li (0.06, 0.40, -3.23); Li (3.56, -1.94, -0.29); Li (-1.07, -0.80, -0.58); Li (-0.08, -4.54, 2.27); Li (3.02, -3.63, 2.39); Li (2.34, -0.48, 2.12)


Si12 clusters (from a machine-learned potential, ±0.5 kcal/mol)

| isomer | shape | relative energy (kcal/mol) |
| --- | --- | --- |
| A | long | 0 |
| B | compact | 9 |
| C | compact | 14 |
| D | compact | 15 |
| E | compact | 17 |
| F | compact | 18 |

Isomer A (Å):
12
Si12
Si      0.877     -0.280     -1.850
Si     -1.929     -0.130      0.554
Si      0.787      0.772      0.824
Si     -1.655     -1.043     -1.912
Si     -1.169      1.197     -1.486
Si     -0.955      3.457     -1.376
Si      0.953     -3.086      1.258
Si      2.035     -1.143      0.196
Si     -1.087      2.221      0.751
Si     -0.139     -1.027      2.059
Si     -0.269     -1.892     -0.242
Si      1.088      2.105     -1.112

Isomer B (Å):
Si 1.271 0.208 2.696
Si 3.163 -1.971 -0.018
Si 0.618 -1.539 -2.663
Si 0.421 0.379 -1.208
Si 1.550 -2.004 1.678
Si -1.804 0.730 -0.501
Si 2.540 -2.966 -2.164
Si -0.407 -0.257 1.113
Si 2.027 0.107 0.462
Si -1.143 -1.547 -1.120
Si -0.806 -2.774 1.087
Si 0.877 -2.936 -0.559

Isomer C (Å):
atom,x,y,z
Si,0.922,-1.933,0.935
Si,-0.959,-3.571,0.762
Si,0.158,0.217,2.009
Si,-1.500,0.569,-1.171
Si,-0.013,2.017,0.258
Si,0.298,-1.163,-1.300
Si,1.827,0.300,0.191
Si,0.656,-3.490,-1.003
Si,-1.393,-1.246,0.546
Si,0.970,1.047,-1.878
Si,2.381,-0.619,2.337
Si,-2.009,0.900,1.370